## Proton affinities, computed (isolated molecules, 298.15 K, ±0.6 kcal/mol)

### C=C(COC=Cc1ccc(OC)cc1)C(F)F

ion formed	atom	proton affinity (kcal/mol)
C=C(C[OH+]C=Cc1ccc(OC)cc1)C(F)F	O	197.4
C=C(COC=Cc1ccc([OH+]C)cc1)C(F)F	O	191.3

### C=C(COC=Cc1ccccc1)c1cccs1

ion formed	atom	proton affinity (kcal/mol)
C=C(C[OH+]C=Cc1ccccc1)c1cccs1	O	196.5